# Conformers of CC[C@@H]1O[C@@H]1CF, calculated (isolated molecules, atoms numbered as in the SMILES, hydrogens last, machine-learned potential, ±0.4 kJ/mol)

conformer	shape	energy above the lowest (kJ/mol)
1	C1-C2-C3-O4 159°; O4-C5-C6-F7 -161°	0.0
2	C1-C2-C3-O4 -72°; O4-C5-C6-F7 -160°	0.7
3	C1-C2-C3-O4 -76°; O4-C5-C6-F7 88°	1.0
4	C1-C2-C3-O4 153°; O4-C5-C6-F7 -54°	7.3
5	C1-C2-C3-O4 -79°; O4-C5-C6-F7 -52°	7.6